Conformers (calculated, isolated molecules, atoms numbered as in the SMILES, hydrogens last, ±0.1 kcal/mol):

**CC(C)[C@@H]1COC[C@H]2CC[C@@H](NC(=O)Nc3cccnc3)[C@@H]21**

conformer: shape | energy above the lowest (kcal/mol)
1: C1-C2-C4-C5 -74°; C10-C11-N12-C13 -137°; C11-N12-C13-O14 8°; N12-C13-N15-C16 -176°; C13-N15-C16-C17 -17°; C2 on C4 axial; C9 on C8 equatorial; C11 on C22 equatorial | 0.00
2: C1-C2-C4-C5 -65°; C10-C11-N12-C13 -96°; C11-N12-C13-O14 -10°; N12-C13-N15-C16 178°; C13-N15-C16-C17 8°; C2 on C4 axial; C9 on C8 equatorial; C11 on C22 equatorial | 0.09
3: C1-C2-C4-C5 -26°; C10-C11-N12-C13 -77°; C11-N12-C13-O14 -10°; N12-C13-N15-C16 179°; C13-N15-C16-C17 -166°; C2 on C4 axial; C9 on C8 equatorial; C11 on C22 equatorial | 0.11
4: C1-C2-C4-C5 -148°; C10-C11-N12-C13 62°; C11-N12-C13-O14 -8°; N12-C13-N15-C16 -7°; C13-N15-C16-C17 56°; C2 on C4 axial; C9 on C8 equatorial; C11 on C22 equatorial | 0.50
5: C1-C2-C4-C5 37°; C10-C11-N12-C13 -153°; C11-N12-C13-O14 12°; N12-C13-N15-C16 -178°; C13-N15-C16-C17 160°; C2 on C4 axial; C9 on C8 equatorial; C11 on C22 equatorial | 1.35

**CC(C)[C@@H]1COCO[C@@H]1N(C)c1nc2c(o1)NCN2**

1: C1-C2-C4-C5 55°; O8-C9-N10-C11 -35°; C9-N10-C12-N13 -6°; C2 on C4 axial; N10 on C9 equatorial | 0.00
2: C1-C2-C4-C5 79°; O8-C9-N10-C11 23°; C9-N10-C12-N13 5°; C2 on C4 axial; N10 on C9 equatorial | 2.06
3: C1-C2-C4-C5 -53°; O8-C9-N10-C11 -50°; C9-N10-C12-N13 14° | 2.83
4: C1-C2-C4-C5 -51°; O8-C9-N10-C11 -66°; C9-N10-C12-N13 169° | 3.06
5: C1-C2-C4-C5 72°; O8-C9-N10-C11 -21°; C9-N10-C12-N13 173°; C2 on C4 axial; N10 on C9 equatorial | 3.28

**CC(C)[C@@H]1CS[C@@H](C(C)C)[C@@H]2CN(C#N)CN[C@@H]21**

1: C1-C2-C4-C5 179°; S6-C7-C8-C9 -44° | 0.00
2: C1-C2-C4-C5 -48°; S6-C7-C8-C9 -60° | 1.28
3: C1-C2-C4-C5 71°; S6-C7-C8-C9 -43° | 1.91
4: C1-C2-C4-C5 -67°; S6-C7-C8-C9 -43° | 1.95
5: C1-C2-C4-C5 179°; S6-C7-C8-C9 -162° | 2.17

**CC(C)[C@@H]1CS[C@@H](C(C)C)[C@H]2CN(C#N)CN[C@@H]21**

1: C1-C2-C4-C5 -24°; S6-C7-C8-C9 63°; C2 on C4 axial; C8 on C7 axial; C12 on C11 equatorial; N17 on C18 equatorial | 0.00
2: C1-C2-C4-C5 -82°; S6-C7-C8-C9 62° | 1.87
3: C1-C2-C4-C5 55°; S6-C7-C8-C9 63° | 2.18
4: C1-C2-C4-C5 -83°; S6-C7-C8-C9 -63° | 2.46
5: C1-C2-C4-C5 -173°; S6-C7-C8-C9 -152° | 2.89

**CC(C)[C@@H]1[C@@H](C(C)C)CS[C@@H]1N(C)c1cncnc1NO**

1: C1-C2-C4-C5 -73°; C4-C5-C6-C7 65°; S10-C11-N12-C13 54°; C11-N12-C14-C15 -26°; N18-C19-N20-O21 17°; hydrogen bond O21-H···N18 1.96 Å | 0.00
2: C1-C2-C4-C5 -73°; C4-C5-C6-C7 -167°; S10-C11-N12-C13 171°; C11-N12-C14-C15 32°; N18-C19-N20-O21 -16°; hydrogen bond O21-H···N18 1.95 Å | 0.09
3: C1-C2-C4-C5 -48°; C4-C5-C6-C7 66°; S10-C11-N12-C13 -38°; C11-N12-C14-C15 -115°; N18-C19-N20-O21 -16°; hydrogen bond O21-H···N18 1.93 Å | 1.35
4: C1-C2-C4-C5 167°; C4-C5-C6-C7 -85°; S10-C11-N12-C13 73°; C11-N12-C14-C15 72°; N18-C19-N20-O21 143° | 2.49

**CC(C)[C@@H]1[C@@H](C(C)C)CS[C@H]1N(C)c1cncnc1NO**

1: C1-C2-C4-C5 -178°; C4-C5-C6-C7 -180°; S10-C11-N12-C13 50°; C11-N12-C14-C15 27°; N18-C19-N20-O21 -16°; hydrogen bond O21-H···N18 1.94 Å | 0.00
2: C1-C2-C4-C5 -165°; C4-C5-C6-C7 -57°; S10-C11-N12-C13 -65°; C11-N12-C14-C15 -79°; N18-C19-N20-O21 -144° | 0.54
3: C1-C2-C4-C5 -88°; C4-C5-C6-C7 59°; S10-C11-N12-C13 52°; C11-N12-C14-C15 26°; N18-C19-N20-O21 -17°; hydrogen bond O21-H···N18 1.93 Å | 0.80
4: C1-C2-C4-C5 57°; C4-C5-C6-C7 38°; S10-C11-N12-C13 50°; C11-N12-C14-C15 27°; N18-C19-N20-O21 -16°; hydrogen bond O21-H···N18 1.94 Å | 1.67
5: C1-C2-C4-C5 -164°; C4-C5-C6-C7 -57°; S10-C11-N12-C13 58°; C11-N12-C14-C15 96°; N18-C19-N20-O21 134° | 2.36